Tautomeric equilibria, computed (isolated molecules, 298.15 K, from a machine-learned potential, ±0.03 eV)

tautomer A                             tautomer B                             ΔH (A to B) (eV)  ΔG (A to B) (eV)  B at equilibrium (%)
O=C(NCC(F)(F)F)c1cccc([N+](=O)[O-])c1  O=[N+]([O-])c1cccc(C(O)=NCC(F)(F)F)c1  0.588             0.586             <1